Computed bond strengths (gas phase, 298.15 K, some bonds left out, ±2 kJ/mol):

**Nc1n[nH]c(Oc2cnc(CCC=O)cc2O)n1**

bond: radicals formed; bond dissociation enthalpy (kJ/mol)
C-O: Nc1n[nH]c(Oc2[c]cc(CCC=O)nc2)n1 + [OH] (hydroxyl radical); 488
C-N: [NH2] (amino radical) + O=CCCc1cc(O)c(Oc2n[c]n[nH]2)cn1; 482
C-H: Nc1n[nH]c(Oc2cnc(CCC=O)[c]c2O)n1 + [H] (hydrogen atom); 481
C-H: Nc1n[nH]c(Oc2[c]nc(CCC=O)cc2O)n1 + [H] (hydrogen atom); 449
C-C: Nc1n[nH]c(Oc2cn[c]cc2O)n1 + [CH2]CC=O; 424
O-H: Nc1n[nH]c(Oc2cnc(CCC=O)cc2[O])n1 + [H] (hydrogen atom); 405
N-H: [NH]c1n[nH]c(Oc2cnc(CCC=O)cc2O)n1 + [H] (hydrogen atom); 396
C-H: Nc1n[nH]c(Oc2cnc(C[CH]C=O)cc2O)n1 + [H] (hydrogen atom); 382
C-H: Nc1n[nH]c(Oc2cnc(CC[C]=O)cc2O)n1 + [H] (hydrogen atom); 374
C-H: Nc1n[nH]c(Oc2cnc([CH]CC=O)cc2O)n1 + [H] (hydrogen atom); 373
N-H: NC1=N[N]C(Oc2cnc(CCC=O)cc2O)=N1 + [H] (hydrogen atom); 372
C-C: [CH2]Cc1cc(O)c(Oc2nc(N)n[nH]2)cn1 + [CH]=O (formyl radical); 356
C-O: Nc1n[c][nH]n1 + [O]c1cnc(CCC=O)cc1O; 346
C-C: [CH2]c1cc(O)c(Oc2nc(N)n[nH]2)cn1 + [CH2]C=O; 307
C-O: Nc1n[nH]c([O])n1 + O=CCCc1cc(O)[c]cn1; 300

**CC(C)(C)CC(O)(C#N)CC(=O)O**

O-H: CC(C)(C)CC(O)(C#N)CC([O])=O + [H] (hydrogen atom); 473
C-O: CC(C)(C)CC(O)(C#N)C[C]=O + [OH] (hydroxyl radical); 466
O-H: CC(C)(C)CC([O])(C#N)CC(=O)O + [H] (hydrogen atom); 462
C-C: CC(C)(C)C[C](O)CC(=O)O + [C]#N; 457
C-H: CC(C)(C)CC(O)(C#N)[CH]C(=O)O + [H] (hydrogen atom); 418
C-H: CC(C)(C)[CH]C(O)(C#N)CC(=O)O + [H] (hydrogen atom); 418
C-C: [CH2]C(O)(C#N)CC(C)(C)C + O=[C]O; 405
C-C: C[C](C)C (tert-butyl radical) + [CH2]C(O)(C#N)CC(=O)O; 362
C-O: CC(C)(C)C[C](C#N)CC(=O)O + [OH] (hydroxyl radical); 360
C-C: [CH3] (methyl radical) + C[C](C)CC(O)(C#N)CC(=O)O; 354
C-C: [CH2]C(C)(C)C + N#C[C](O)CC(=O)O; 320
C-C: CC(C)(C)C[C](O)C#N + [CH2]C(=O)O; 299

**CC(C)C1CCC1c1ccc(C(F)(F)F)cc1**

C-F: CC(C)C1CCC1c1ccc([C](F)F)cc1 + [F] (fluorine atom); 500
C-H: CC(C)C1CCC1c1c[c]c(C(F)(F)F)cc1 + [H] (hydrogen atom); 476
C-H: CC(C)C1CCC1c1[c]cc(C(F)(F)F)cc1 + [H] (hydrogen atom); 471
C-C: CC(C)C1CCC1c1cc[c]cc1 + F[C](F)F; 465
C-C: CC(C)C1[CH]CC1 + FC(F)(F)c1cc[c]cc1; 443
C-H: [CH2]C(C)C1CCC1c1ccc(C(F)(F)F)cc1 + [H] (hydrogen atom); 427
C-H: CC(C)C1[CH]CC1c1ccc(C(F)(F)F)cc1 + [H] (hydrogen atom); 421
C-H: CC(C)C1C[CH]C1c1ccc(C(F)(F)F)cc1 + [H] (hydrogen atom); 420
C-H: CC(C)[C]1CCC1c1ccc(C(F)(F)F)cc1 + [H] (hydrogen atom); 415
C-H: C[C](C)C1CCC1c1ccc(C(F)(F)F)cc1 + [H] (hydrogen atom); 406
C-C: C[CH]C (isopropyl radical) + FC(F)(F)c1ccc(C2[CH]CC2)cc1; 379
C-C: [CH3] (methyl radical) + C[CH]C1CCC1c1ccc(C(F)(F)F)cc1; 369
C-H: CC(C)C1CC[C]1c1ccc(C(F)(F)F)cc1 + [H] (hydrogen atom); 367

**FC1CC2CCC2C1**

C-F: [F] (fluorine atom) + [CH]1CC2CCC2C1; 479
C-H: FC1C[C]2CCC2C1 + [H] (hydrogen atom); 425
C-H: FC1CC2[CH]CC2C1 + [H] (hydrogen atom); 416
C-H: FC1[CH]C2CCC2C1 + [H] (hydrogen atom); 415
C-H: F[C]1CC2CCC2C1 + [H] (hydrogen atom); 415

**CC(=O)N(C(=O)CCO)C1(F)SCOC1(Cl)C=CC(F)F**

C-H: CC(=O)N(C(=O)CCO)C1(F)SCOC1(Cl)C=[C]C(F)F + [H] (hydrogen atom); 474
C-H: CC(=O)N(C(=O)CCO)C1(F)SCOC1(Cl)[C]=CC(F)F + [H] (hydrogen atom); 472
O-H: CC(=O)N(C(=O)CC[O])C1(F)SCOC1(Cl)C=CC(F)F + [H] (hydrogen atom); 449
C-F: CC(=O)N(C(=O)CCO)C1(F)SCOC1(Cl)C=C[CH]F + [F] (fluorine atom); 447
C-C: [CH]=CC1(Cl)OCSC1(F)N(C(C)=O)C(=O)CCO + F[CH]F; 443
C-H: [CH2]C(=O)N(C(=O)CCO)C1(F)SCOC1(Cl)C=CC(F)F + [H] (hydrogen atom); 408
C-C: CC(=O)N(C(=O)CCO)C1(F)SCO[C]1Cl + [CH]=CC(F)F; 406
C-H: CC(=O)N(C(=O)CCO)C1(F)S[CH]OC1(Cl)C=CC(F)F + [H] (hydrogen atom); 404
C-O: [CH2]CC(=O)N(C(C)=O)C1(F)SCOC1(Cl)C=CC(F)F + [OH] (hydroxyl radical); 402
C-H: CC(=O)N(C(=O)C[CH]O)C1(F)SCOC1(Cl)C=CC(F)F + [H] (hydrogen atom); 400
C-H: CC(=O)N(C(=O)[CH]CO)C1(F)SCOC1(Cl)C=CC(F)F + [H] (hydrogen atom); 395
C-F: CC(=O)N([C]1SCOC1(Cl)C=CC(F)F)C(=O)CCO + [F] (fluorine atom); 390
C-H: CC(=O)N(C(=O)CCO)C1(F)SCOC1(Cl)C=C[C](F)F + [H] (hydrogen atom); 372
C-C: [CH2]C(=O)N(C(C)=O)C1(F)SCOC1(Cl)C=CC(F)F + [CH2]O; 356
C-C: CC(=O)N([C]=O)C1(F)SCOC1(Cl)C=CC(F)F + [CH2]CO; 349
C-C: [CH3] (methyl radical) + O=[C]N(C(=O)CCO)C1(F)SCOC1(Cl)C=CC(F)F; 349
C-N: CC(=O)[N]C1(F)SCOC1(Cl)C=CC(F)F + O=[C]CCO; 346
C-N: C[C]=O (acetyl radical) + O=C(CCO)[N]C1(F)SCOC1(Cl)C=CC(F)F; 337
C-N: CC(=O)[N]C(=O)CCO + F[C]1SCOC1(Cl)C=CC(F)F; 335
C-Cl: CC(=O)N(C(=O)CCO)C1(F)SCO[C]1C=CC(F)F + [Cl] (chlorine atom); 256

**NC(=O)C1CCCCC1N**

N-H: [NH]C(=O)C1CCCCC1N + [H] (hydrogen atom); 474
N-H: [NH]C1CCCCC1C(N)=O + [H] (hydrogen atom); 419
C-H: NC(=O)C1C[CH]CCC1N + [H] (hydrogen atom); 416
C-H: NC(=O)C1CCC[CH]C1N + [H] (hydrogen atom); 415
C-N: [NH2] (amino radical) + NC1CCCCC1[C]=O; 415
C-H: NC(=O)C1CC[CH]CC1N + [H] (hydrogen atom); 414
C-H: NC(=O)C1[CH]CCCC1N + [H] (hydrogen atom); 414
C-H: NC(=O)[C]1CCCCC1N + [H] (hydrogen atom); 392
C-H: N[C]1CCCCC1C(N)=O + [H] (hydrogen atom); 380
C-C: N[C]=O + NC1[CH]CCCC1; 371
C-N: NC(=O)C1[CH]CCCC1 + [NH2] (amino radical); 371

**[N-]=[N+]=CC(=O)CCc1ccccc1**

C-H: [N-]=[N+]=CC(=O)CCc1cc[c]cc1 + [H] (hydrogen atom); 472
C-H: [N-]=[N+]=CC(=O)CCc1c[c]ccc1 + [H] (hydrogen atom); 471
C-H: [N-]=[N+]=CC(=O)CCc1[c]cccc1 + [H] (hydrogen atom); 470
C-H: [N-]=[N+]=[C]C(=O)CCc1ccccc1 + [H] (hydrogen atom); 439
C-C: [CH2]CC(=O)C=[N+]=[N-] + [c]1ccccc1 (phenyl radical); 432
C-H: [N-]=[N+]=CC(=O)[CH]Cc1ccccc1 + [H] (hydrogen atom); 393
C-C: [CH]=[N+]=[N-] + O=[C]CCc1ccccc1; 374
C-H: [N-]=[N+]=CC(=O)C[CH]c1ccccc1 + [H] (hydrogen atom); 370
C-C: [N-]=[N+]=C[C]=O + [CH2]Cc1ccccc1; 355
C-C: [CH2]C(=O)C=[N+]=[N-] + [CH2]c1ccccc1 (benzyl radical); 306

**CP(C)COC=CCC#N**

C-H: CP(C)COC=[C]CC#N + [H] (hydrogen atom); 469
C-H: CP(C)CO[C]=CCC#N + [H] (hydrogen atom); 459
C-C: [CH2]C=COCP(C)C + [C]#N; 438
C-H: [CH2]P(C)COC=CCC#N + [H] (hydrogen atom); 415
C-C: [CH]=COCP(C)C + [CH2]C#N; 395
C-H: CP(C)[CH]OC=CCC#N + [H] (hydrogen atom); 392
C-O: CP(C)C[O] + [CH]=CCC#N; 392
C-H: CP(C)COC=C[CH]C#N + [H] (hydrogen atom); 333
C-P: [CH3] (methyl radical) + C[P]COC=CCC#N; 318
C-P: C[P]C + [CH2]OC=CCC#N; 294
C-O: [CH2]P(C)C + N#CCC=C[O]; 241